Geometry, calculated (isolated molecules, Å, at the energy minimum):

48
C19H24N2O3
O -1.68 1.20 4.18
H 0.55 2.44 4.14
C -0.25 0.42 -3.59
H -0.07 0.39 5.21
H -1.97 0.62 -1.23
C -1.23 1.18 -0.66
C 0.56 1.53 3.52
C 2.52 0.38 -3.55
H 1.07 -0.92 -0.54
C 0.26 1.91 2.07
C -0.59 -1.80 -1.26
C -1.01 -1.20 2.33
H -0.10 -0.92 -5.25
C -0.53 0.19 0.28
C -0.41 0.56 4.18
C -0.49 -0.78 3.52
O -1.81 -1.82 -1.37
C -0.34 1.99 -1.61
H -0.98 -3.33 1.60
H -2.32 0.60 4.58
N 0.07 -0.93 -0.46
H -1.33 0.42 -3.60
C 0.63 0.82 1.05
H 1.30 -2.45 -2.10
H 0.82 2.82 1.85
H -0.79 2.18 1.99
H 3.61 0.38 -3.53
H 0.36 2.60 -1.05
O 0.04 -1.82 4.20
C 0.43 1.17 -2.62
H 2.36 1.74 -1.89
H 1.17 0.02 1.56
C -0.74 -2.60 2.35
H -0.99 2.68 -2.15
C 0.45 -0.35 -4.51
C 1.84 -0.37 -4.50
C 1.82 1.15 -2.62
H 1.57 1.11 3.60
H -2.11 0.49 1.71
H 1.33 1.23 0.31
N -0.12 -2.98 3.44
H 0.32 -3.72 -1.36
H 2.38 -0.96 -5.22
H -0.16 -3.05 -2.92
H -2.33 -0.92 0.68
H -1.78 1.89 -0.04
C -1.60 -0.36 1.26
C 0.29 -2.81 -1.95

Structure: CC(=O)N[C@]1(CCc2ccccc2)CCC[C@@H](O)c2oncc2C1

31
C10H12ClN5O2S
O -3.05 -0.07 0.18
O -2.58 1.08 2.35
H -1.32 -1.71 1.15
H -1.30 -1.42 -1.93
N 3.19 -1.97 0.67
H -0.71 3.44 -0.31
C -1.44 2.83 0.22
N -1.42 0.94 -1.99
C 1.38 -2.90 -0.50
C 2.35 0.60 0.14
C 0.24 -2.77 -1.23
N -1.25 -0.89 1.73
C -0.36 -1.51 -1.40
N 3.90 -0.97 1.10
H -0.04 1.40 1.02
C 3.51 0.29 0.81
C 2.03 -1.74 -0.00
H -0.25 -3.64 -1.65
H -2.36 0.74 -1.64
C 1.48 -0.45 -0.24
H -1.43 -1.06 2.71
C -0.89 1.42 0.34
C 0.20 -0.36 -0.88
H -2.38 2.85 -0.33
Cl 2.10 2.27 -0.23
H -1.40 1.88 -2.37
N -0.48 0.88 -0.94
H 1.85 -3.86 -0.30
H -1.61 3.25 1.21
S -2.13 0.39 1.19
H 4.18 1.07 1.13

Structure: C[C@H](N(N)c1cccc2nncc(Cl)c12)S(N)(=O)=O

26
C10H11NO4
H 2.03 1.66 -2.58
H 2.25 1.41 -0.11
C 0.69 0.00 -2.74
H -0.41 -1.94 -0.22
O -1.54 -1.30 3.11
O 1.17 1.07 -4.72
H 0.70 1.68 1.97
C -1.98 -0.43 2.41
C 0.26 0.72 2.23
H -3.68 -1.20 2.38
H -0.63 -1.68 -2.69
O -0.16 -0.64 -4.78
O -3.26 -0.42 1.99
C 0.93 -0.28 0.01
C 0.12 -1.15 -0.73
C -1.22 0.76 1.90
C -0.01 -1.01 -2.11
N 0.55 0.16 -4.19
C 1.50 0.89 -2.04
C 1.61 0.74 -0.67
H -1.69 1.64 2.34
C 1.03 -0.39 1.50
H -1.39 0.83 0.82
H 2.08 -0.35 1.80
H 0.65 -1.36 1.82
H 0.39 0.59 3.30

Structure: O=C(O)CCCc1ccc([N+](=O)[O-])cc1

32
C16H15N
H -2.56 2.92 2.66
C -0.50 2.47 3.08
H -0.92 -3.73 -2.36
C 0.40 -4.73 -0.99
H 0.44 0.39 -0.76
H 1.06 2.41 -1.43
C -0.10 2.75 0.32
C 0.92 -2.20 0.04
C 1.29 -4.58 0.07
H -2.20 3.16 0.23
C 0.77 2.30 2.54
H -1.96 0.82 -2.70
H 1.95 2.30 0.75
H 1.10 -1.22 0.46
H 2.22 -3.19 1.41
C -0.36 0.11 -1.43
H 1.78 -5.44 0.50
C 0.96 2.44 1.17
H -0.66 2.36 4.14
C 0.13 2.91 -1.16
C -1.14 1.16 -2.08
H 0.20 -5.71 -1.39
H -1.45 -1.43 -2.33
C -1.37 2.93 0.87
C -0.65 -1.19 -1.64
H 1.60 2.05 3.18
N -0.98 2.43 -1.98
C -0.22 -3.61 -1.53
C 0.03 -2.33 -1.03
H 0.25 3.97 -1.39
C -1.57 2.79 2.24
C 1.54 -3.31 0.58

Structure: C(/C=C/c1ccccc1)=N/Cc1ccccc1